Computed positions (Å), relaxed molecules. Atoms in the order of the SMILES, hydrogens last

atom x y z
C1 -0.521 3.778 -0.054
C2 0.096 2.412 0.022
O3 0.846 2.036 0.888
O4 -0.295 1.650 -1.014
C5 0.238 0.303 -1.045
C6 0.152 -0.143 -2.486
C7 -0.555 -0.579 -0.095
P8 0.265 -2.206 0.219
C9 1.542 -1.658 1.421
C10 -0.966 -2.887 1.399
H11 -0.230 4.257 -0.986
H12 -1.605 3.692 -0.051
H13 -0.188 4.370 0.790
H14 1.277 0.362 -0.718
H15 0.733 0.516 -3.128
H16 -0.885 -0.132 -2.819
H17 0.535 -1.158 -2.581
H18 -1.542 -0.771 -0.522
H19 -0.687 -0.065 0.859
H20 2.322 -1.096 0.910
H21 2.003 -2.534 1.875
H22 1.116 -1.026 2.202
H23 -0.575 -3.805 1.837
H24 -1.886 -3.134 0.870
H25 -1.193 -2.182 2.200

Bonds of each atom but hydrogen, with their lengths:
C1: C2 1.501, H11 1.088, H12 1.087, H13 1.083
C2: C1 1.501, O3 1.206, O4 1.344
O3: C2 1.206
O4: C2 1.344, C5 1.449
C5: O4 1.449, C6 1.511, C7 1.520, H14 1.091
C6: C5 1.511, H15 1.088, H16 1.089, H17 1.089
C7: C5 1.520, P8 1.849, H18 1.092, H19 1.092
P8: C7 1.849, C9 1.837, C10 1.836
C9: P8 1.837, H20 1.089, H21 1.089, H22 1.091
C10: P8 1.836, H23 1.090, H24 1.090, H25 1.091

Double bond: C2=O3

C5 [C@H]: H14, C6, C7 anticlockwise seen from O4

SMILES: CC(=O)O[C@H](C)CP(C)C

atom x y z
C1 0.777 -2.611 -0.607
C2 -0.503 -2.973 -0.518
C3 -1.675 -2.035 -0.526
C4 -1.323 -0.599 -0.791
C5 -2.166 0.498 -0.222
C6 -0.785 0.245 0.341
C7 0.291 1.208 0.067
C8 1.324 1.453 0.878
C9 2.397 2.441 0.561
O10 2.461 3.489 1.523
H11 1.563 -3.352 -0.590
H12 1.071 -1.574 -0.689
H13 -0.744 -4.026 -0.427
H14 -2.403 -2.379 -1.268
H15 -2.188 -2.104 0.440
H16 -0.878 -0.404 -1.759
H17 -3.010 0.217 0.391
H18 -2.304 1.396 -0.806
H19 -0.738 -0.245 1.305
H20 0.234 1.736 -0.883
H21 1.397 0.943 1.833
H22 3.379 1.972 0.590
H23 2.244 2.844 -0.445
H24 1.579 3.857 1.603

Bonds of each atom but hydrogen, with their lengths:
C1: C2 1.333, H11 1.080, H12 1.081
C2: C1 1.333, C3 1.501, H13 1.084
C3: C2 1.501, C4 1.502, H14 1.095, H15 1.096
C4: C3 1.502, C5 1.496, C6 1.511, H16 1.083
C5: C4 1.496, C6 1.513, H17 1.080, H18 1.080
C6: C4 1.511, C5 1.513, C7 1.470, H19 1.082
C7: C6 1.470, C8 1.336, H20 1.088
C8: C7 1.336, C9 1.493, H21 1.085
C9: C8 1.493, O10 1.424, H22 1.089, H23 1.094
O10: C9 1.424, H24 0.959

Double bonds: C1=C2, C7=C8

C7=C8 E: C6 and C9 on opposite sides

SMILES: C=CC[C@H]1C[C@@H]1/C=C/CO

atom x y z
C1 2.713 -0.335 0.092
C2 1.489 -0.581 0.558
C3 0.395 -1.206 -0.254
C4 -0.772 -0.238 -0.474
C5 -0.317 0.964 -1.277
O6 -0.879 2.034 -1.331
C7 -1.506 0.056 0.839
N8 -2.323 1.132 0.833
O9 -1.392 -0.693 1.790
H10 2.995 -0.602 -0.919
H11 3.467 0.126 0.712
H12 1.232 -0.314 1.575
H13 0.010 -2.087 0.256
H14 0.787 -1.517 -1.224
H15 -1.516 -0.727 -1.116
H16 0.591 0.790 -1.877
H17 -2.215 1.825 0.109
H18 -2.758 1.373 1.705

Bonds of each atom but hydrogen, with their lengths:
C1: C2 1.333, H10 1.083, H11 1.080
C2: C1 1.333, C3 1.499, H12 1.082
C3: C2 1.499, C4 1.532, H13 1.088, H14 1.091
C4: C3 1.532, C5 1.515, C7 1.533, H15 1.098
C5: C4 1.515, O6 1.210, H16 1.102
O6: C5 1.210
C7: C4 1.533, N8 1.351, O9 1.216
N8: C7 1.351, H17 1.008, H18 1.004
O9: C7 1.216

Double bonds: C1=C2, C5=O6, C7=O9

C4 [C@H]: H15, C5, C7 anticlockwise seen from C3

SMILES: C=CC[C@H](C=O)C(N)=O

atom x y z
O1 -2.547 1.668 0.591
C2 -1.390 1.623 0.270
O3 -0.547 2.658 0.377
C4 -0.725 0.414 -0.363
N5 -1.612 -0.722 -0.191
C6 -1.336 -1.836 -0.996
Cl7 -1.451 -1.512 -2.816
C8 0.631 0.148 0.184
C9 1.838 -0.021 -0.410
C10 2.771 -0.266 0.648
C11 2.052 -0.226 1.795
O12 0.741 0.022 1.534
H13 -1.056 3.388 0.751
H14 -0.593 0.668 -1.424
H15 -2.579 -0.427 -0.208
H16 -2.050 -2.629 -0.813
H17 -0.317 -2.178 -0.857
H18 2.034 0.027 -1.467
H19 3.828 -0.447 0.565
H20 2.307 -0.352 2.830

Bonds of each atom but hydrogen, with their lengths:
O1: C2 1.202
C2: O1 1.202, O3 1.339, C4 1.518
O3: C2 1.339, H13 0.965
C4: C2 1.518, N5 1.451, C8 1.486, H14 1.099
N5: C4 1.451, C6 1.402, H15 1.011
C6: N5 1.402, Cl7 1.852, H16 1.083, H17 1.084
Cl7: C6 1.852
C8: C4 1.486, C9 1.356, O12 1.360
C9: C8 1.356, C10 1.432, H18 1.076
C10: C9 1.432, C11 1.354, H19 1.076
C11: C10 1.354, O12 1.360, H20 1.073
O12: C8 1.360, C11 1.360

Double bond: O1=C2
Aromatic bonds: C8:C9, C8:O12, C9:C10, C10:C11, C11:O12

C4 [C@H]: H14, N5, C8 anticlockwise seen from C2

SMILES: O=C(O)[C@H](NCCl)c1ccco1

atom x y z
O1 -0.812 -2.596 1.491
C2 -0.846 -1.734 0.360
C3 0.241 -0.705 0.450
C4 1.218 -0.594 -0.458
C5 2.315 0.378 -0.449
C6 2.357 1.466 0.433
C7 3.422 2.353 0.424
C8 4.451 2.149 -0.481
F9 5.483 3.008 -0.491
C10 4.445 1.098 -1.376
C11 3.368 0.219 -1.353
C12 -2.205 -1.078 0.301
C13 -2.572 -0.389 -0.855
C14 -3.802 0.249 -0.935
C15 -4.679 0.207 0.144
C16 -4.317 -0.478 1.298
C17 -3.083 -1.119 1.379
H18 0.088 -2.917 1.578
H19 -0.703 -2.315 -0.558
H20 0.190 -0.053 1.315
H21 1.221 -1.292 -1.290
H22 1.545 1.629 1.127
H23 3.463 3.194 1.100
H24 5.262 0.977 -2.070
H25 3.347 -0.610 -2.048
H26 -1.886 -0.351 -1.692
H27 -4.077 0.776 -1.838
H28 -5.638 0.703 0.084
H29 -4.996 -0.515 2.138
H30 -2.803 -1.658 2.270

Bonds of each atom but hydrogen, with their lengths:
O1: C2 1.422, H18 0.959
C2: O1 1.422, C3 1.500, C12 1.510, H19 1.096
C3: C2 1.500, C4 1.338, H20 1.084
C4: C3 1.338, C5 1.466, H21 1.086
C5: C4 1.466, C6 1.401, C11 1.397
C6: C5 1.401, C7 1.386, H22 1.081
C7: C6 1.386, C8 1.385, H23 1.080
C8: C7 1.385, F9 1.343, C10 1.380
F9: C8 1.343
C10: C8 1.380, C11 1.390, H24 1.079
C11: C5 1.397, C10 1.390, H25 1.082
C12: C2 1.510, C13 1.395, C17 1.391
C13: C12 1.395, C14 1.388, H26 1.083
C14: C13 1.388, C15 1.391, H27 1.081
C15: C14 1.391, C16 1.390, H28 1.081
C16: C15 1.390, C17 1.393, H29 1.081
C17: C12 1.391, C16 1.393, H30 1.078

Double bond: C3=C4
Aromatic bonds: C5:C6, C5:C11, C6:C7, C7:C8, C8:C10, C10:C11, C12:C13, C12:C17, C13:C14, C14:C15, C15:C16, C16:C17

C2 [C@H]: H19, C3, C12 anticlockwise seen from O1
C3=C4 E: C2 and C5 on opposite sides

SMILES: O[C@H](/C=C/c1ccc(F)cc1)c1ccccc1

atom x y z
C1 2.373 -0.455 -0.407
C2 1.629 -0.931 0.600
C3 0.195 -0.901 0.553
C4 -0.984 -1.135 1.033
C5 -0.961 -0.476 -0.347
B6 -1.300 1.038 -0.477
O7 -1.085 1.922 0.545
O8 -1.822 1.514 -1.643
H9 1.901 -0.037 -1.285
H10 3.451 -0.480 -0.369
H11 2.092 -1.354 1.482
H12 -1.626 -1.534 1.793
H13 -1.172 -1.119 -1.199
H14 -0.710 1.490 1.315
H15 -1.984 2.458 -1.595

Bonds of each atom but hydrogen, with their lengths:
C1: C2 1.339, H9 1.081, H10 1.079
C2: C1 1.339, C3 1.435, H11 1.082
C3: C2 1.435, C4 1.294, C5 1.525
C4: C3 1.294, C5 1.529, H12 1.072
C5: C3 1.525, C4 1.529, B6 1.557, H13 1.088
B6: C5 1.557, O7 1.368, O8 1.363
O7: B6 1.368, H14 0.959
O8: B6 1.363, H15 0.959

Double bonds: C1=C2, C3=C4

SMILES: C=CC1=C[C@H]1B(O)O

atom x y z
C1 -0.745 0.585 -2.516
C2 -1.121 0.597 -1.185
C3 -0.203 0.112 -0.255
C4 -0.507 0.087 1.187
C5 0.039 -1.048 2.023
C6 0.619 0.316 2.168
N7 0.991 -0.346 -0.650
C8 1.244 -0.308 -1.956
N9 0.444 0.134 -2.926
H10 -1.414 0.947 -3.287
H11 -2.088 0.966 -0.877
H12 -1.480 0.470 1.455
H13 -0.597 -1.427 2.808
H14 0.629 -1.778 1.490
H15 0.385 0.884 3.056
H16 1.590 0.486 1.732
H17 2.213 -0.678 -2.266

Bonds of each atom but hydrogen, with their lengths:
C1: C2 1.383, N9 1.336, H10 1.083
C2: C1 1.383, C3 1.394, H11 1.080
C3: C2 1.394, C4 1.474, N7 1.338
C4: C3 1.474, C5 1.512, C6 1.511, H12 1.079
C5: C4 1.512, C6 1.489, H13 1.079, H14 1.079
C6: C4 1.511, C5 1.489, H15 1.080, H16 1.078
N7: C3 1.338, C8 1.331
C8: N7 1.331, N9 1.333, H17 1.083
N9: C1 1.336, C8 1.333

Aromatic bonds: C1:C2, C1:N9, C2:C3, C3:N7, N7:C8, C8:N9

SMILES: c1cc(C2CC2)ncn1

atom x y z
C1 -0.704 -2.101 1.680
C2 0.073 -1.629 0.890
N3 0.907 -1.066 0.000
C4 0.733 0.194 -0.569
O5 1.519 0.628 -1.385
N6 -0.357 0.870 -0.121
N7 -0.741 2.063 -0.747
H8 -1.374 -2.525 2.386
H9 1.716 -1.566 -0.325
H10 -1.089 0.377 0.359
H11 -0.117 2.792 -0.426
H12 -0.565 1.963 -1.741

Bonds of each atom but hydrogen, with their lengths:
C1: C2 1.204, H8 1.062
C2: C1 1.204, N3 1.343
N3: C2 1.343, C4 1.393, H9 1.005
C4: N3 1.393, O5 1.213, N6 1.359
O5: C4 1.213
N6: C4 1.359, N7 1.401, H10 1.005
N7: N6 1.401, H11 1.012, H12 1.014

Double bond: C4=O5
Triple bond: C1#C2

SMILES: C#CNC(=O)NN